# Computed vibrations of OB(O)[C@@H]1CCCS1, C4H9BO2S (isolated molecules, harmonic)

Vibrational wavenumbers, cm⁻¹: 56, 82, 152, 209, 283, 322, 450, 485, 523, 568, 667, 687, 698, 700, 840, 868, 917, 926, 980, 1035, 1035, 1056, 1073, 1107, 1175, 1199, 1252, 1287, 1296, 1343, 1366, 1392, 1445, 1488, 1489, 1507, 3030, 3047, 3066, 3069, 3098, 3106, 3131, 3754, 3853
Zero-point energy: 366 kJ/mol
Entropy at 298.15 K (vibrations below 60 cm^-1 counted as 60): 378.6 J/(mol K)
Rotational constants (GHz): 3.078, 1.210, 0.980